Computed heats of reaction (isolated molecules, 298.15 K, machine-learned potential, ±4 kJ/mol)

reaction: type, ΔH (kJ/mol)
CS(=O)(=O)c1ccc2ccc(Br)nc2c1 + ClCl ⇌ CS(=O)(=O)c1ccc2c(Cl)cc(Br)nc2c1 + Cl: chlorination of the aromatic ring, -118
O=P(O)(O)Oc1cccc(B(O)O)c1 + O ⇌ O=P(O)(O)O + OB(O)c1cccc(O)c1: hydrolysis of the phosphate, -13
CCc1c[nH]c2cc(NC(C)=O)ccc12 + ClCl ⇌ CCc1c(Cl)[nH]c2cc(NC(C)=O)ccc12 + Cl: chlorination of the aromatic ring, -120
CS(=O)(=O)c1coc(C=O)n1 + NO ⇌ CS(=O)(=O)c1coc(C=NO)n1 + O: oxime formation, -66
CNC(=O)Cc1ccncc1 + ClCl ⇌ CNC(=O)Cc1ccnc(Cl)c1 + Cl: chlorination of the aromatic ring, -127
CSC(Cc1nnon1)c1nnccc1C(=O)O + CO ⇌ COC(=O)c1ccnnc1C(Cc1nnon1)SC + O: esterification with methanol, -23